Bond strengths (computed, isolated molecules, 298.15 K, some bonds left out, machine-learned potential, ±0.02 eV)

COC(=O)c1cccc(C(=O)NCN)c1

bond: radicals formed | bond dissociation enthalpy (eV)
C-O: methyl radical ([CH3]) + NCNC(=O)c1cccc(C([O])=O)c1 | 3.825
C-O: methoxy radical (C[O]) + NCNC(=O)c1cccc([C]=O)c1 | 4.383
C-C: CO[C]=O + NCNC(=O)c1c[c]ccc1 | 4.689
C-C: COC(=O)c1c[c]ccc1 + NCN[C]=O | 4.407
C-N: COC(=O)c1cccc([C]=O)c1 + [NH]CN | 4.218
C-N: COC(=O)c1cccc(C([NH])=O)c1 + [CH2]N | 3.972
C-N: [CH2]NC(=O)c1cccc(C(=O)OC)c1 + amino radical ([NH2]) | 3.578
C-H: [CH2]OC(=O)c1cccc(C(=O)NCN)c1 + hydrogen atom ([H]) | 4.324
C-H: COC(=O)c1[c]ccc(C(=O)NCN)c1 + hydrogen atom ([H]) | 4.939
C-H: COC(=O)c1c[c]cc(C(=O)NCN)c1 + hydrogen atom ([H]) | 4.904
C-H: COC(=O)c1cc[c]c(C(=O)NCN)c1 + hydrogen atom ([H]) | 4.836
N-H: COC(=O)c1cccc(C(=O)[N]CN)c1 + hydrogen atom ([H]) | 4.644
C-H: COC(=O)c1cccc(C(=O)N[CH]N)c1 + hydrogen atom ([H]) | 4.030
N-H: COC(=O)c1cccc(C(=O)NC[NH])c1 + hydrogen atom ([H]) | 4.426
C-H: COC(=O)c1[c]c(C(=O)NCN)ccc1 + hydrogen atom ([H]) | 4.849

C=CCNC(=O)C(N)C=O

C-C: vinyl radical ([CH]=C) + [CH2]NC(=O)C(N)C=O | 4.051
C-N: allyl radical ([CH2]C=C) + [NH]C(=O)C(N)C=O | 3.753
C-N: C=CC[NH] + NC([C]=O)C=O | 4.436
C-C: C=CCN[C]=O + N[CH]C=O | 2.875
C-N: C=CCNC(=O)[CH]C=O + amino radical ([NH2]) | 3.461
C-C: C=CCNC(=O)[CH]N + formyl radical ([CH]=O) | 3.180
C-H: [CH]=CCNC(=O)C(N)C=O + hydrogen atom ([H]) | 4.837
C-H: C=[C]CNC(=O)C(N)C=O + hydrogen atom ([H]) | 4.734
C-H: C=C[CH]NC(=O)C(N)C=O + hydrogen atom ([H]) | 3.436
N-H: C=CC[N]C(=O)C(N)C=O + hydrogen atom ([H]) | 4.902
C-H: C=CCNC(=O)[C](N)C=O + hydrogen atom ([H]) | 3.333
N-H: C=CCNC(=O)C([NH])C=O + hydrogen atom ([H]) | 4.427
C-H: C=CCNC(=O)C(N)[C]=O + hydrogen atom ([H]) | 4.061

CC(C)(C)c1ccc(Br)[nH]1

C-C: methyl radical ([CH3]) + C[C](C)c1ccc(Br)[nH]1 | 3.220
C-C: tert-butyl radical (C[C](C)C) + Brc1cc[c][nH]1 | 4.683
C-Br: CC(C)(C)c1cc[c][nH]1 + bromine atom ([Br]) | 3.781
C-H: [CH2]C(C)(C)c1ccc(Br)[nH]1 + hydrogen atom ([H]) | 4.420
C-H: CC(C)(C)c1[c]cc(Br)[nH]1 + hydrogen atom ([H]) | 5.155
C-H: CC(C)(C)c1c[c]c(Br)[nH]1 + hydrogen atom ([H]) | 5.221
N-H: CC(C)(C)C1=CC=C(Br)[N]1 + hydrogen atom ([H]) | 3.779

OCCCCCO

C-O: hydroxyl radical ([OH]) + [CH2]CCCCO | 4.109
C-C: [CH2]O + [CH2]CCCO | 3.773
C-C: [CH2]CO + [CH2]CCO | 3.897
O-H: [O]CCCCCO + hydrogen atom ([H]) | 4.551
C-H: O[CH]CCCCO + hydrogen atom ([H]) | 4.149
C-H: OC[CH]CCCO + hydrogen atom ([H]) | 4.252
C-H: OCC[CH]CCO + hydrogen atom ([H]) | 4.183

CON1CCC(OC(C)=O)C1

C-O: methyl radical ([CH3]) + CC(=O)OC1CCN([O])C1 | 2.288
N-O: methoxy radical (C[O]) + CC(=O)OC1CC[N]C1 | 2.251
C-O: CON1C[CH]CC1 + CC([O])=O | 3.851
C-O: CON1CCC([O])C1 + acetyl radical (C[C]=O) | 4.294
C-C: CON1CCC(O[C]=O)C1 + methyl radical ([CH3]) | 4.081
C-H: [CH2]ON1CCC(OC(C)=O)C1 + hydrogen atom ([H]) | 4.183
C-H: CON1[CH]CC(OC(C)=O)C1 + hydrogen atom ([H]) | 4.096
C-H: CON1C[CH]C(OC(C)=O)C1 + hydrogen atom ([H]) | 4.313
C-H: CON1CC[C](OC(C)=O)C1 + hydrogen atom ([H]) | 4.286
C-H: [CH2]C(=O)OC1CCN(OC)C1 + hydrogen atom ([H]) | 4.269
C-H: CON1[CH]C(OC(C)=O)CC1 + hydrogen atom ([H]) | 4.034

Cc1nncc(CC2CS2)c1N

C-C: methyl radical ([CH3]) + Nc1[c]nncc1CC1CS1 | 4.368
C-C: [CH2]c1cnnc(C)c1N + [CH]1CS1 | 3.553
C-N: Cc1[c]c(CC2CS2)cnn1 + amino radical ([NH2]) | 4.629
C-H: [CH2]c1nncc(CC2CS2)c1N + hydrogen atom ([H]) | 3.995
C-H: Cc1nn[c]c(CC2CS2)c1N + hydrogen atom ([H]) | 4.686
C-H: Cc1nncc([CH]C2CS2)c1N + hydrogen atom ([H]) | 3.927
C-H: Cc1nncc(C[C]2CS2)c1N + hydrogen atom ([H]) | 4.373
C-H: Cc1nncc(CC2[CH]S2)c1N + hydrogen atom ([H]) | 4.425
N-H: Cc1nncc(CC2CS2)c1[NH] + hydrogen atom ([H]) | 4.159

CC(CCC#N)C(=O)O

C-C: methyl radical ([CH3]) + N#CCC[CH]C(=O)O | 3.660
C-C: C[CH]C(=O)O + [CH2]CC#N | 3.636
C-C: [CH2]C(C)C(=O)O + [CH2]C#N | 3.666
C-C: [CH2]CC(C)C(=O)O + [C]#N | 5.288
C-C: C[CH]CCC#N + O=[C]O | 3.986
C-O: CC([C]=O)CCC#N + hydroxyl radical ([OH]) | 4.765
C-H: [CH2]C(CCC#N)C(=O)O + hydrogen atom ([H]) | 4.480
C-H: C[C](CCC#N)C(=O)O + hydrogen atom ([H]) | 3.931
C-H: CC([CH]CC#N)C(=O)O + hydrogen atom ([H]) | 4.422
C-H: CC(C[CH]C#N)C(=O)O + hydrogen atom ([H]) | 4.069
O-H: CC(CCC#N)C([O])=O + hydrogen atom ([H]) | 4.797

CC=CP(=O)(OC)OC

C-C: methyl radical ([CH3]) + [CH]=CP(=O)(OC)OC | 4.437
C-P: [CH]=CC + CO[P](=O)OC | 4.472
O-P: CC=C[P](=O)OC + methoxy radical (C[O]) | 4.746
C-O: CC=CP([O])(=O)OC + methyl radical ([CH3]) | 3.916
C-H: [CH2]C=CP(=O)(OC)OC + hydrogen atom ([H]) | 3.802
C-H: C[C]=CP(=O)(OC)OC + hydrogen atom ([H]) | 4.622
C-H: CC=[C]P(=O)(OC)OC + hydrogen atom ([H]) | 4.727
C-H: [CH2]OP(=O)(C=CC)OC + hydrogen atom ([H]) | 4.287